Calculated conformers (isolated molecules, atoms numbered as in the SMILES, hydrogens last, from a machine-learned potential, ±0.1 kcal/mol)

N#C[C@H]1[C@@H](Br)c2cnncc2[C@@H]1C(F)(F)F:

conformer: shape; ΔE (kcal/mol)
1: C11-C12-C13-F14 65°; 0.00
2: C11-C12-C13-F14 -179°; 0.92

COCCC(=O)SCc1ccc([N+](=O)[O-])cc1:

conformer: shape | ΔE (kcal/mol)
1: C1-O2-C3-C4 176°; O2-C3-C4-C5 -64°; C3-C4-C5-O6 -52°; C4-C5-S7-C8 -178°; C5-S7-C8-C9 86° | 0.00
2: C1-O2-C3-C4 -172°; O2-C3-C4-C5 53°; C3-C4-C5-O6 -110°; C4-C5-S7-C8 -165°; C5-S7-C8-C9 87° | 0.63
3: C1-O2-C3-C4 -180°; O2-C3-C4-C5 -178°; C3-C4-C5-O6 16°; C4-C5-S7-C8 -179°; C5-S7-C8-C9 -87° | 0.88
4: C1-O2-C3-C4 175°; O2-C3-C4-C5 -67°; C3-C4-C5-O6 -46°; C4-C5-S7-C8 179°; C5-S7-C8-C9 174° | 1.43
5: C1-O2-C3-C4 -79°; O2-C3-C4-C5 180°; C3-C4-C5-O6 -64°; C4-C5-S7-C8 180°; C5-S7-C8-C9 -87° | 1.96

CO/C(CP(C)C)=N/Cc1ccc(OC)cc1:

1: C1-O2-C3-C4 178°; O2-C3-C4-P5 -97°; C3-C4-P5-C6 169°; C3-N8-C9-C10 78°; N8-C9-C10-C11 -146° | 0.00
2: C1-O2-C3-C4 180°; O2-C3-C4-P5 -82°; C3-C4-P5-C6 53°; C3-N8-C9-C10 82°; N8-C9-C10-C11 43° | 0.22
3: C1-O2-C3-C4 178°; O2-C3-C4-P5 -96°; C3-C4-P5-C6 171°; C3-N8-C9-C10 -172°; N8-C9-C10-C11 -1° | 0.50
4: C1-O2-C3-C4 179°; O2-C3-C4-P5 -80°; C3-C4-P5-C6 59°; C3-N8-C9-C10 -175°; N8-C9-C10-C11 -93° | 1.29
5: C1-O2-C3-C4 178°; O2-C3-C4-P5 -72°; C3-C4-P5-C6 -79°; C3-N8-C9-C10 77°; N8-C9-C10-C11 -148° | 1.30

CO/C(CP(C)C)=N\Cc1ccc(OC)cc1:

1: C1-O2-C3-C4 8°; O2-C3-C4-P5 79°; C3-C4-P5-C6 173°; C3-N8-C9-C10 179°; N8-C9-C10-C11 36° | 0.00
2: C1-O2-C3-C4 -16°; O2-C3-C4-P5 -74°; C3-C4-P5-C6 -173°; C3-N8-C9-C10 -80°; N8-C9-C10-C11 -70° | 0.09
3: C1-O2-C3-C4 -17°; O2-C3-C4-P5 -73°; C3-C4-P5-C6 -173°; C3-N8-C9-C10 -78°; N8-C9-C10-C11 -69° | 0.11
4: C1-O2-C3-C4 -5°; O2-C3-C4-P5 172°; C3-C4-P5-C6 76°; C3-N8-C9-C10 -177°; N8-C9-C10-C11 -158° | 0.73
5: C1-O2-C3-C4 -2°; O2-C3-C4-P5 -83°; C3-C4-P5-C6 -177°; C3-N8-C9-C10 164°; N8-C9-C10-C11 -62° | 0.78

CC(C)(C)COC(=O)OCS(C)(=O)=O:

1: C1-C2-C5-O6 -178°; C2-C5-O6-C7 -102°; C5-O6-C7-O8 -5°; O6-C7-O9-C10 -175°; C7-O9-C10-S11 75° | 0.00
2: C1-C2-C5-O6 61°; C2-C5-O6-C7 104°; C5-O6-C7-O8 5°; O6-C7-O9-C10 -178°; C7-O9-C10-S11 -93° | 0.30
3: C1-C2-C5-O6 61°; C2-C5-O6-C7 178°; C5-O6-C7-O8 1°; O6-C7-O9-C10 170°; C7-O9-C10-S11 -97° | 0.31
4: C1-C2-C5-O6 179°; C2-C5-O6-C7 177°; C5-O6-C7-O8 -1°; O6-C7-O9-C10 -172°; C7-O9-C10-S11 98° | 0.34
5: C1-C2-C5-O6 -61°; C2-C5-O6-C7 175°; C5-O6-C7-O8 0°; O6-C7-O9-C10 -180°; C7-O9-C10-S11 -97° | 0.44

CSc1cc(N)cc(S)c1:

1: C1-S2-C3-C4 179°; C4-C5-N6-H15 26°; C7-C8-S9-H18 168° | 0.00
2: C1-S2-C3-C4 180°; C4-C5-N6-H15 -25°; C7-C8-S9-H18 16° | 0.00
3: C1-S2-C3-C4 -3°; C4-C5-N6-H15 -158°; C7-C8-S9-H18 -177° | 0.05